# Electron affinities of radicals (computed, gas phase, 298.15 K, ±2 kJ/mol)

radical	anion	electron affinity (kJ/mol)
O=C(Cl)[CH]c1ccc(Cl)cc1	O=C(Cl)[CH-]c1ccc(Cl)cc1	275
[O]c1cc(Cl)n[nH]1	[O-]c1cc(Cl)n[nH]1	251
OC1=CC(Cl)=N[N]1	Oc1cc(Cl)n[n-]1	286
CC[N]C(=O)CF	CC[N-]C(=O)CF	281
CCNC(=O)[CH]F	CCNC(=O)[CH-]F	135
C[C](CCC=O)S(C)(=O)=O	C[C-](CCC=O)S(C)(=O)=O	183
CC(C[CH]C=O)S(C)(=O)=O	CC(C[CH-]C=O)S(C)(=O)=O	235
[CH2]S(=O)(=O)C(C)CCC=O	[CH2-]S(=O)(=O)C(C)CCC=O	233